**Conformers (computed, isolated molecules, atoms numbered as in the SMILES, hydrogens last, ±0.1 kcal/mol)**

COC(=O)c1c(C=O)cccc1C(=O)Nc1cccnc1

| conformer | shape | ΔE (kcal/mol) |
| --- | --- | --- |
| 1 | C1-O2-C3-O4 8°; O2-C3-C5-C6 78°; C5-C6-C7-O8 4°; C11-C12-C13-O14 -33°; C12-C13-N15-C16 178°; hydrogen bond N15-H···O4 1.97 Å | 0.00 |
| 2 | C1-O2-C3-O4 -8°; O2-C3-C5-C6 -78°; C5-C6-C7-O8 -4°; C11-C12-C13-O14 33°; C12-C13-N15-C16 -178°; hydrogen bond N15-H···O4 1.97 Å | 0.96 |
| 3 | C1-O2-C3-O4 2°; O2-C3-C5-C6 -87°; C5-C6-C7-O8 180°; C11-C12-C13-O14 35°; C12-C13-N15-C16 -176°; hydrogen bond N15-H···O4 2.11 Å | 1.44 |
| 4 | C1-O2-C3-O4 -9°; O2-C3-C5-C6 126°; C5-C6-C7-O8 178°; C11-C12-C13-O14 131°; C12-C13-N15-C16 -179° | 2.02 |

COc1cnc(C(C)(C)C)cn1

| conformer | shape | ΔE (kcal/mol) |
| --- | --- | --- |
| 1 | C1-O2-C3-C4 -179°; N5-C6-C7-C8 -59° | 0.00 |
| 2 | C1-O2-C3-C4 0°; N5-C6-C7-C8 -180° | 4.12 |
| 3 | C1-O2-C3-C4 0°; N5-C6-C7-C8 0° | 4.95 |

CC(C)(C)[C@@H]1S[C@@H](C(=O)N[C@H]2C[C@@H]2S(C)(=O)=O)[C@H](Cl)[C@@]1(Br)CO

| conformer | shape | ΔE (kcal/mol) |
| --- | --- | --- |
| 1 | C1-C2-C5-S6 54°; S6-C7-C8-O9 91°; C7-C8-N10-C11 176°; C8-N10-C11-C12 -136°; C12-C13-S14-C15 -149° | 0.00 |
| 2 | C1-C2-C5-S6 53°; S6-C7-C8-O9 -144°; C7-C8-N10-C11 -180°; C8-N10-C11-C12 -146°; C12-C13-S14-C15 -151° | 0.55 |
| 3 | C1-C2-C5-S6 176°; S6-C7-C8-O9 100°; C7-C8-N10-C11 14°; C8-N10-C11-C12 -155°; C12-C13-S14-C15 -152° | 1.36 |
| 4 | C1-C2-C5-S6 -64°; S6-C7-C8-O9 96°; C7-C8-N10-C11 9°; C8-N10-C11-C12 -154°; C12-C13-S14-C15 85° | 3.30 |
| 5 | C1-C2-C5-S6 -48°; S6-C7-C8-O9 174°; C7-C8-N10-C11 -180°; C8-N10-C11-C12 -141°; C12-C13-S14-C15 -152° | 3.38 |

O=C(/C=C/CO)CC(F)(F)F

| conformer | shape | ΔE (kcal/mol) |
| --- | --- | --- |
| 1 | O1-C2-C3-C4 2°; C3-C4-C5-O6 -4°; C4-C5-O6-H16 -68°; O1-C2-C7-C8 -108°; C2-C7-C8-F9 -64° | 0.00 |
| 2 | O1-C2-C3-C4 -3°; C3-C4-C5-O6 -1°; C4-C5-O6-H16 177°; O1-C2-C7-C8 107°; C2-C7-C8-F9 -57° | 0.18 |
| 3 | O1-C2-C3-C4 179°; C3-C4-C5-O6 2°; C4-C5-O6-H16 70°; O1-C2-C7-C8 -92°; C2-C7-C8-F9 -65° | 0.45 |
| 4 | O1-C2-C3-C4 178°; C3-C4-C5-O6 2°; C4-C5-O6-H16 70°; O1-C2-C7-C8 2°; C2-C7-C8-F9 -62° | 0.96 |
| 5 | O1-C2-C3-C4 180°; C3-C4-C5-O6 0°; C4-C5-O6-H16 -179°; O1-C2-C7-C8 0°; C2-C7-C8-F9 180° | 1.07 |

18
O=C(/C=C/CO)CC(F)(F)F conformer 1, 0.00 kcal/mol
O 0.6596 1.4901 -1.6521
C 0.2165 0.4611 -1.1889
C 0.5309 -0.0127 0.1782
C 1.3112 0.7116 0.9840
C 1.6814 0.3231 2.3773
O 1.0698 -0.8634 2.8329
C -0.6916 -0.4207 -2.0361
C -2.1323 -0.3722 -1.5956
F -2.2993 -0.8552 -0.3556
F -2.9027 -1.1023 -2.4076
F -2.6103 0.8734 -1.6003
H 0.1233 -0.9593 0.5037
H 1.7080 1.6506 0.6126
H 2.7573 0.1487 2.4240
H 1.4720 1.1626 3.0484
H 0.1284 -0.7011 2.9227
H -0.3732 -1.4613 -1.9833
H -0.6488 -0.0729 -3.0642

18
O=C(/C=C/CO)CC(F)(F)F conformer 2, 0.18 kcal/mol
O 0.6594 -1.5324 1.6287
C 0.7736 -0.5765 0.8908
C -0.3822 0.1257 0.2895
C -1.6224 -0.3170 0.5076
C -2.8503 0.3126 -0.0444
O -2.5068 1.4537 -0.8032
C 2.1596 -0.0335 0.5686
C 2.6067 -0.3629 -0.8326
F 2.5947 -1.6779 -1.0605
F 3.8543 0.0698 -1.0465
F 1.8272 0.2078 -1.7598
H -0.2059 0.9927 -0.3298
H -1.7615 -1.1963 1.1263
H -3.3768 -0.4279 -0.6565
H -3.5134 0.5749 0.7874
H -3.3066 1.8143 -1.1873
H 2.8726 -0.4786 1.2565
H 2.1777 1.0515 0.6650

18
O=C(/C=C/CO)CC(F)(F)F conformer 3, 0.45 kcal/mol
O 2.2757 0.8951 1.0641
C 1.2036 0.3765 0.8284
C 0.2033 1.0687 -0.0018
C -0.9966 0.5773 -0.3251
C -1.9951 1.2887 -1.1836
O -1.5557 2.5293 -1.6841
C 0.9011 -0.9960 1.4215
C 1.2826 -2.1304 0.5040
F 0.5556 -2.1345 -0.6235
F 1.0770 -3.3082 1.1053
F 2.5642 -2.0792 0.1472
H 0.5072 2.0488 -0.3442
H -1.3060 -0.4024 0.0196
H -2.3052 0.6177 -1.9915
H -2.8873 1.4968 -0.5917
H -0.8753 2.3690 -2.3408
H -0.1496 -1.1192 1.6738
H 1.5005 -1.0979 2.3222

18
O=C(/C=C/CO)CC(F)(F)F conformer 4, 0.96 kcal/mol
O -2.1931 0.7821 -0.4910
C -1.0586 0.3665 -0.3996
C -0.3458 0.4054 0.8933
C 0.8904 -0.0603 1.0926
C 1.6046 -0.0267 2.4080
O 0.8470 0.5072 3.4677
C -0.3194 -0.2068 -1.5990
C -1.1077 -0.1717 -2.8824
F -2.2212 -0.8988 -2.8162
F -1.4379 1.0667 -3.2426
F -0.3618 -0.6849 -3.8771
H -0.9032 0.8600 1.7015
H 1.4524 -0.5024 0.2767
H 1.9655 -1.0339 2.6414
H 2.4880 0.6064 2.3157
H 0.1462 -0.1108 3.6849
H -0.0494 -1.2452 -1.4084
H 0.6039 0.3472 -1.7656